Tautomers (computed, gas phase, 298.15 K, machine-learned potential, ±0.5 kcal/mol)

{"tautomer_a": "C=Cc1cc(CN)c(C(N)=O)o1", "tautomer_b": "C=Cc1cc(CN)c(C(=N)O)o1", "delta_h_a_to_b_kcal_per_mol": 13.6, "delta_g_a_to_b_kcal_per_mol": 14.6}